Distorted molecules, calculated positions (Å) and forces (meV/Å, ±9). Atoms in the order of the SMILES, hydrogens last

# CC(C)OC(=O)CCF

Energy above the relaxed shape: 7596 meV

C1: at (-1.285, 1.456, -1.048); force (-2787, 4633, 5469)
C2: at (-0.494, 0.405, -1.498); force (2584, -5164, 493)
C3: at (0.411, 0.590, -2.612); force (-3529, 12429, 4991)
O4: at (0.525, -0.126, -0.310); force (6773, 15183, -15170)
C5: at (0.162, -0.943, 0.334); force (-2722, -9133, 10996)
O6: at (-0.926, -1.178, 0.584); force (-11623, -3557, -212)
C7: at (0.947, -1.318, 1.417); force (3114, 4271, 6861)
C8: at (0.318, -1.106, 3.081); force (-2915, -2246, -4883)
F9: at (-0.102, 0.168, 3.397); force (138, -874, -557)
H10: at (-2.013, 1.838, -1.715); force (-477, -18, -1380)
H11: at (-0.764, 2.432, -0.675); force (-192, -1853, -897)
H12: at (-1.987, 1.244, -0.098); force (1823, -248, -2023)
H13: at (-0.989, -0.520, -1.692); force (-1132, -428, 404)
H14: at (-0.099, 1.012, -3.464); force (-916, 786, 0)
H15: at (1.083, 1.489, -2.214); force (-741, -1823, -1349)
H16: at (0.884, -0.011, -3.069); force (6568, -9169, -4438)
H17: at (1.408, -2.182, 1.389); force (2056, -4588, 5)
H18: at (1.712, -0.555, 1.468); force (950, -76, 102)
H19: at (-0.485, -1.944, 3.100); force (224, 2148, -125)
H20: at (0.920, -1.483, 3.807); force (2803, -270, 1715)

Bond to hydrogen, length, relaxed length, force on H away from its neighbour:
C1–H10 1.059 1.089 1191
C1–H11 1.168 1.090 -1921
C1–H12 1.200 1.087 -2624
C2–H13 1.067 1.089 823
C3–H14 1.079 1.089 740
C3–H15 1.191 1.088 -2245
C3–H16 0.891 1.088 11948
C7–H17 0.980 1.091 5014
C7–H18 1.082 1.087 623
C8–H19 1.161 1.089 -1708
C8–H20 1.016 1.089 2987

# C[Si](C)(C)/C(O)=C\C(=O)CCN

Energy above the relaxed shape: 6195 meV

C1: at (0.062, 0.489, -2.447); force (-2856, 1679, 205)
Si2: at (-1.131, 0.903, -1.060); force (3200, 5312, 530)
C3: at (-2.480, -0.101, -0.680); force (896, -874, 8200)
C4: at (-1.893, 2.682, -1.650); force (-906, -2343, -1273)
C5: at (-0.105, 1.630, 0.591); force (-2745, 1171, -3327)
O6: at (-0.236, 2.976, 0.916); force (1017, -1891, 1236)
C7: at (0.653, 0.908, 1.342); force (3880, -393, 3831)
C8: at (0.913, -0.544, 1.165); force (-6185, 4246, -3465)
O9: at (0.184, -1.088, 0.335); force (40, -548, -1997)
C10: at (1.467, -1.324, 2.078); force (9235, -2016, 4316)
C11: at (1.796, -2.785, 1.779); force (-7063, 603, 8614)
N12: at (2.429, -2.868, 0.710); force (7356, -5522, -14959)
H13: at (0.437, -0.437, -2.172); force (1817, -1386, -55)
H14: at (-0.628, 0.394, -3.283); force (15, -375, -341)
H15: at (0.592, 1.412, -2.662); force (930, -552, 261)
H16: at (-2.137, -1.078, -0.352); force (-343, -283, -401)
H17: at (-3.060, 0.335, 0.292); force (1368, -802, -2279)
H18: at (-3.086, -0.057, -1.414); force (-4516, -364, -5081)
H19: at (-2.551, 2.538, -2.598); force (1036, 156, 1498)
H20: at (-1.162, 3.415, -1.915); force (687, 458, -189)
H21: at (-2.538, 3.094, -0.898); force (-426, 234, 431)
H22: at (-0.646, 3.371, 0.189); force (-1124, 1088, -1594)
H23: at (1.153, 1.498, 2.197); force (-512, -1246, -1195)
H24: at (1.230, -1.137, 3.079); force (-930, 350, 1459)
H25: at (2.744, -0.743, 2.162); force (-3122, -1480, -209)
H26: at (2.269, -3.222, 2.674); force (438, 387, -413)
H27: at (0.834, -3.301, 1.782); force (-732, -200, 189)
H28: at (2.823, -3.999, 0.372); force (-1208, 3949, 2095)
H29: at (1.929, -2.794, -0.320); force (752, 641, 3914)

Bond to hydrogen, length, relaxed length, force on H away from its neighbour:
C1–H13 1.036 1.086 1882
C1–H14 1.088 1.092 285
C1–H15 1.086 1.091 -67
C3–H16 1.086 1.085 25
C3–H17 1.213 1.090 -2769
C3–H18 0.953 1.092 6769
C4–H19 1.163 1.091 -1827
C4–H20 1.069 1.093 831
C4–H21 1.073 1.092 648
O6–H22 0.923 0.961 2219
C7–H23 1.153 1.084 -1746
C10–H24 1.046 1.095 1670
C10–H25 1.405 1.092 -3461
C11–H26 1.103 1.089 -301
C11–H27 1.092 1.094 740
N12–H28 1.244 1.011 -4540
N12–H29 1.147 1.012 -3800